# Calculated tautomers (isolated molecules, 298.15 K, machine-learned potential, ±0.6 kcal/mol)

tautomer A,tautomer B,ΔH (A to B) (kcal/mol),ΔG (A to B) (kcal/mol),B at equilibrium (%)
CC(=O)OC1CCCO1,C=C(O)OC1CCCO1,24.4,25.5,<1
CN(C)CC(=O)c1cccc(N(C)C)c1,CN(C)C=C(O)c1cccc(N(C)C)c1,5.6,5.5,<1
CC(=O)Oc1ccc([N+](=O)[O-])c(N(C)C)c1,C=C(O)Oc1ccc([N+](=O)[O-])c(N(C)C)c1,26.0,26.4,<1
COC(=O)C1CCCCC1C#N,COC(O)=C1CCCCC1C#N,27.1,26.4,<1
Oc1cncc(Cl)c1,O=C1C=NC=C(Cl)C1,20.0,19.2,<1
NC(C(=O)O)C(=O)OCC(F)(F)F,NC(C(=O)OCC(F)(F)F)=C(O)O,4.4,5.2,<1
NC(C(=O)O)C(=O)OCC(F)(F)F,N=C(C(=O)O)C(O)OCC(F)(F)F,19.0,19.3,<1
NC(C(=O)O)C(=O)OCC(F)(F)F,NC(C(=O)O)=C(O)OCC(F)(F)F,8.1,8.9,<1
NC(C(=O)O)C(=O)OCC(F)(F)F,N=C(C(=O)OCC(F)(F)F)C(O)O,22.0,21.5,<1